## Calculated bond dissociation enthalpies (isolated molecules, 298.15 K, some bonds left out, machine-learned potential, ±0.4 kcal/mol)

### C=CN=[N+]=[N-]

| bond | radicals formed | bond dissociation enthalpy (kcal/mol) |
| --- | --- | --- |
| C-N | vinyl radical ([CH]=C) + [N]=[N+]=[N-] | 86.0 |
| C-H | C=[C]N=[N+]=[N-] + hydrogen atom ([H]) | 108.1 |
| C-H | [CH]=CN=[N+]=[N-] + hydrogen atom ([H]) | 113.0 |

### OCc1cc(CO)on1

| bond | radicals formed | bond dissociation enthalpy (kcal/mol) |
| --- | --- | --- |
| C-O | [CH2]c1cc(CO)no1 + hydroxyl radical ([OH]) | 79.7 |
| C-H | O[CH]c1cc(CO)no1 + hydrogen atom ([H]) | 81.6 |
| C-H | O[CH]c1cc(CO)on1 + hydrogen atom ([H]) | 82.9 |
| C-O | hydroxyl radical ([OH]) + [CH2]c1cc(CO)on1 | 83.8 |
| C-C | [CH2]O + OCc1c[c]no1 | 104.6 |
| O-H | [O]Cc1cc(CO)no1 + hydrogen atom ([H]) | 105.9 |
| C-C | OCc1c[c]on1 + [CH2]O | 106.2 |
| O-H | [O]Cc1cc(CO)on1 + hydrogen atom ([H]) | 106.3 |
| C-H | OCc1[c]c(CO)on1 + hydrogen atom ([H]) | 121.6 |

### O=CCNCBr

| bond | radicals formed | bond dissociation enthalpy (kcal/mol) |
| --- | --- | --- |
| C-Br | [CH2]NCC=O + bromine atom ([Br]) | 68.4 |
| C-C | formyl radical ([CH]=O) + [CH2]NCBr | 77.5 |
| C-H | O=C[CH]NCBr + hydrogen atom ([H]) | 78.4 |
| C-N | [CH2]C=O + [NH]CBr | 80.8 |
| C-N | [NH]CC=O + [CH2]Br | 88.1 |
| C-H | O=[C]CNCBr + hydrogen atom ([H]) | 91.0 |
| C-H | O=CCN[CH]Br + hydrogen atom ([H]) | 96.7 |
| N-H | O=CC[N]CBr + hydrogen atom ([H]) | 100.8 |

### O=C(O)CC1CSCS1

| bond | radicals formed | bond dissociation enthalpy (kcal/mol) |
| --- | --- | --- |
| C-C | [CH2]C(=O)O + [CH]1CSCS1 | 78.1 |
| C-H | O=C(O)CC1CS[CH]S1 + hydrogen atom ([H]) | 86.4 |
| C-H | O=C(O)CC1[CH]SCS1 + hydrogen atom ([H]) | 91.9 |
| C-C | O=[C]O + [CH2]C1CSCS1 | 92.0 |
| C-H | O=C(O)C[C]1CSCS1 + hydrogen atom ([H]) | 92.1 |
| C-H | O=C(O)[CH]C1CSCS1 + hydrogen atom ([H]) | 93.4 |
| C-O | O=[C]CC1CSCS1 + hydroxyl radical ([OH]) | 109.0 |
| O-H | [O]C(=O)CC1CSCS1 + hydrogen atom ([H]) | 110.1 |

### CC(=N)CCC#N

| bond | radicals formed | bond dissociation enthalpy (kcal/mol) |
| --- | --- | --- |
| C-C | [CH2]C(C)=N + [CH2]C#N | 75.8 |
| C-C | methyl radical ([CH3]) + N#CCC[C]=N | 90.1 |
| C-C | C[C]=N + [CH2]CC#N | 90.3 |
| C-H | CC(=N)[CH]CC#N + hydrogen atom ([H]) | 91.8 |
| N-H | CC(=[N])CCC#N + hydrogen atom ([H]) | 91.9 |
| C-H | CC(=N)C[CH]C#N + hydrogen atom ([H]) | 93.5 |
| C-H | [CH2]C(=N)CCC#N + hydrogen atom ([H]) | 93.7 |
| C-C | [CH2]CC(C)=N + [C]#N | 122.2 |

### C=CC(S)SC=CSC

| bond | radicals formed | bond dissociation enthalpy (kcal/mol) |
| --- | --- | --- |
| C-S | C=C[CH]S + CSC=C[S] | 43.5 |
| C-S | C=C[CH]SC=CSC + sulfanyl radical ([SH]) | 56.0 |
| C-S | C=CC(S)SC=C[S] + methyl radical ([CH3]) | 62.9 |
| C-H | C=C[C](S)SC=CSC + hydrogen atom ([H]) | 78.2 |
| S-H | C=CC([S])SC=CSC + hydrogen atom ([H]) | 84.8 |
| C-S | C=CC([S])S + [CH]=CSC | 85.2 |
| C-C | vinyl radical ([CH]=C) + CSC=CS[CH]S | 89.5 |
| C-H | [CH2]SC=CSC(S)C=C + hydrogen atom ([H]) | 94.0 |
| C-H | C=CC(S)S[C]=CSC + hydrogen atom ([H]) | 102.7 |
| C-H | C=CC(S)SC=[C]SC + hydrogen atom ([H]) | 103.5 |
| C-H | C=[C]C(S)SC=CSC + hydrogen atom ([H]) | 109.0 |
| C-H | [CH]=CC(S)SC=CSC + hydrogen atom ([H]) | 111.8 |

### Cc1ccncc1

| bond | radicals formed | bond dissociation enthalpy (kcal/mol) |
| --- | --- | --- |
| C-H | [CH2]c1ccncc1 + hydrogen atom ([H]) | 90.8 |
| C-C | methyl radical ([CH3]) + [c]1ccncc1 | 103.3 |
| C-H | Cc1c[c]ncc1 + hydrogen atom ([H]) | 107.2 |
| C-H | Cc1[c]cncc1 + hydrogen atom ([H]) | 113.0 |

### CP(C)(=O)CO

| bond | radicals formed | bond dissociation enthalpy (kcal/mol) |
| --- | --- | --- |
| C-P | C[P](C)=O + [CH2]O | 80.0 |
| C-P | methyl radical ([CH3]) + C[P](=O)CO | 87.1 |
| C-H | CP(C)(=O)[CH]O + hydrogen atom ([H]) | 89.2 |
| C-O | [CH2]P(C)(C)=O + hydroxyl radical ([OH]) | 92.2 |
| O-H | CP(C)(=O)C[O] + hydrogen atom ([H]) | 101.5 |
| C-H | [CH2]P(C)(=O)CO + hydrogen atom ([H]) | 102.7 |